# Reaction enthalpies from bond strengths, calculated (isolated molecules, 298.15 K, bond dissociation enthalpies in kJ/mol, ±2 kJ/mol)

Nc1ccc(N)[nH]1 + BrBr (bromine) -> NBr + Nc1ccc(Br)[nH]1
Broken: N-C in Nc1ccc(N)[nH]1 451.2, Br-Br in BrBr (bromine) 192.5
Formed: N-Br in NBr 217.8, C-Br in Nc1ccc(Br)[nH]1 363.0
ΔH = 643.7 - 580.8 = 62.9 kJ/mol